Conformers (calculated, isolated molecules, atoms numbered as in the SMILES, hydrogens last, from a machine-learned potential, ±0.004 eV)

OB(O)[C@@H]1C[N@]1O:

| conformer | shape | ΔE (eV) |
| --- | --- | --- |
| 1 | H8-O1-B2-O3 0°; O1-B2-O3-H9 -173°; O1-B2-C4-C5 -124°; C5-N6-O7-H13 165°; hydrogen bond O3-H···O7 1.88 Å | 0.000 |
| 2 | H8-O1-B2-O3 -179°; O1-B2-O3-H9 -174°; O1-B2-C4-C5 -122°; C5-N6-O7-H13 165°; hydrogen bond O3-H···O7 1.89 Å | 0.116 |
| 3 | H8-O1-B2-O3 178°; O1-B2-O3-H9 -4°; O1-B2-C4-C5 159°; C5-N6-O7-H13 155° | 0.191 |

COc1ccc(CO)[nH]1:

| conformer | shape | ΔE (eV) |
| --- | --- | --- |
| 1 | C1-O2-C3-C4 0°; C5-C6-C7-O8 121°; C6-C7-O8-H17 -53° | 0.000 |
| 2 | C1-O2-C3-C4 -1°; C5-C6-C7-O8 -136°; C6-C7-O8-H17 -170° | 0.068 |

C=CC(=O)OCCCO:

| conformer | shape | ΔE (eV) |
| --- | --- | --- |
| 1 | C1-C2-C3-O4 -1°; C2-C3-O5-C6 179°; C3-O5-C6-C7 95°; O5-C6-C7-C8 -66°; C6-C7-C8-O9 -59°; hydrogen bond O9-H···O4 1.99 Å | 0.000 |
| 2 | C1-C2-C3-O4 0°; C2-C3-O5-C6 -180°; C3-O5-C6-C7 82°; O5-C6-C7-C8 62°; C6-C7-C8-O9 62° | 0.130 |
| 3 | C1-C2-C3-O4 173°; C2-C3-O5-C6 179°; C3-O5-C6-C7 178°; O5-C6-C7-C8 -63°; C6-C7-C8-O9 74° | 0.145 |
| 4 | C1-C2-C3-O4 0°; C2-C3-O5-C6 -178°; C3-O5-C6-C7 88°; O5-C6-C7-C8 63°; C6-C7-C8-O9 -71° | 0.145 |
| 5 | C1-C2-C3-O4 1°; C2-C3-O5-C6 -179°; C3-O5-C6-C7 -178°; O5-C6-C7-C8 61°; C6-C7-C8-O9 62° | 0.161 |

C#CCOC(=O)CC#N:

| conformer | shape | ΔE (eV) |
| --- | --- | --- |
| 1 | C2-C3-O4-C5 79°; C3-O4-C5-O6 2°; O4-C5-C7-C8 -38° | 0.000 |
| 2 | C2-C3-O4-C5 180°; C3-O4-C5-O6 0°; O4-C5-C7-C8 -180° | 0.005 |
| 3 | C2-C3-O4-C5 81°; C3-O4-C5-O6 3°; O4-C5-C7-C8 -168° | 0.006 |
| 4 | C2-C3-O4-C5 -178°; C3-O4-C5-O6 1°; O4-C5-C7-C8 38° | 0.015 |